Computed geometry (gas phase, Å, at the energy minimum):

O=C(OCO)[C@@H]1CCCO[C@@H]2C[C@H](S)C[C@@]21B(O)O, C11H19BO6S

38
O=C(OCO)[C@@H]1CCCO[C@@H]2C[C@H](S)C[C@@]21B(O)O C11H19BO6S
O 3.51 -3.22 -0.85
H 1.30 2.45 -2.14
H -0.00 3.89 -0.59
C 2.46 -3.13 0.03
H 2.01 0.78 0.32
H 2.59 0.57 -1.31
H 1.67 -3.84 -0.19
C 1.39 2.32 -1.06
C -1.57 0.57 2.06
H 0.11 2.65 0.66
C -2.18 1.49 1.00
B -1.65 -1.35 -0.44
C 1.71 0.87 -0.73
O -1.60 -2.16 -1.53
C -0.34 -0.07 1.40
H -2.24 1.77 4.01
O -1.01 2.20 -1.05
S -1.03 1.40 3.58
H 2.22 2.95 -0.72
C 0.11 2.82 -0.42
H -2.40 0.83 -1.05
H 0.23 0.06 -2.06
O 1.86 -1.81 0.04
H -2.27 -0.21 2.33
H 3.14 -3.25 -1.74
C -0.66 -0.13 -0.11
O 1.17 -2.25 -2.04
H -1.94 2.53 1.21
H 0.53 0.57 1.57
H -3.27 1.41 1.00
H -0.11 -1.04 1.83
H -0.80 -2.12 -2.07
C 1.22 -1.50 -1.08
C 0.58 -0.13 -1.04
C -1.60 1.11 -0.37
O -2.71 -1.54 0.40
H -3.27 -2.25 0.09
H 2.85 -3.25 1.04

Rotational constants (GHz): 0.463, 0.249, 0.238

C=C/C=C(/Oc1ccccc1)C(=O)C1CCC1, C15H16O2

33
C=C/C=C(/Oc1ccccc1)C(=O)C1CCC1 C15H16O2
H -2.01 -0.43 1.34
H -1.39 1.08 -0.55
C 1.01 -0.39 1.71
C -0.35 1.29 3.47
C -2.53 -0.39 -1.72
C 2.29 0.61 -1.65
C -0.01 1.74 2.20
H -1.66 -1.84 0.31
H -4.01 -1.59 -0.50
H -0.27 2.74 1.88
H -2.26 -1.29 -2.27
C 2.63 -0.14 -2.84
C 0.02 -0.41 -1.21
H 1.93 -0.89 -3.19
C -3.37 -0.71 -0.47
C 3.78 0.06 -3.49
H 2.99 1.37 -1.33
C 1.16 0.50 -0.92
C -1.36 0.02 -0.79
H 0.93 -1.84 3.28
C 0.66 0.90 1.33
H -0.88 1.94 4.15
C 0.66 -0.84 2.98
C -2.05 -0.82 0.32
O 0.97 1.42 0.09
H 4.03 -0.50 -4.38
O 0.20 -1.47 -1.79
C -0.02 -0.01 3.86
H 1.56 -1.03 1.03
H 4.50 0.79 -3.14
H -2.90 0.37 -2.41
H -0.29 -0.37 4.84
H -3.95 0.15 -0.14

Rotational constants (GHz): 0.610, 0.378, 0.271

C=C[C@@H](C=O)C[C@H](C#N)C=C, C9H11NO

22
C=C[C@@H](C=O)C[C@H](C#N)C=C C9H11NO
H -2.11 2.12 0.97
C 1.83 -1.10 0.00
H -1.10 0.50 -0.89
H -0.17 -1.76 -0.19
C -0.48 0.64 1.17
H -0.41 -3.05 -2.18
C -1.35 -0.43 1.68
C -1.12 1.98 1.39
C -0.52 2.98 2.04
H 0.46 2.85 2.47
C 0.58 -1.20 -2.09
H -1.00 3.94 2.16
C -0.18 0.40 -0.32
H 1.11 -0.43 -2.65
N -2.03 -1.29 2.03
H 0.46 0.60 1.73
C 0.45 -0.96 -0.61
H 0.50 1.20 -0.64
H 0.25 -2.41 -3.78
H 2.27 -2.10 -0.08
O 2.44 -0.19 0.52
C 0.12 -2.28 -2.72

Rotational constants (GHz): 1.492, 0.682, 0.597